**Calculated electron affinities of radicals (isolated molecules, 298.15 K, ±2 kJ/mol)**

radical             anion                electron affinity (kJ/mol)
[O]Cc1cccc(NCCl)c1  [O-]Cc1cccc(NCCl)c1  221.5